Conformers (computed, isolated molecules, atoms numbered as in the SMILES, hydrogens last, from a machine-learned potential, ±0.1 kcal/mol):

C#Cc1ncc(C=C)c(N(C)S(=O)(=O)c2ccccc2C(F)F)n1:

conformer,shape,ΔE (kcal/mol)
1,C5-C6-C7-C8 -20°; C6-C9-N10-C11 141°; C9-N10-S12-O13 172°; N10-S12-C15-C16 79°; C19-C20-C21-F22 18°,0.00
2,C5-C6-C7-C8 26°; C6-C9-N10-C11 136°; C9-N10-S12-O13 41°; N10-S12-C15-C16 79°; C19-C20-C21-F22 18°,0.16
3,C5-C6-C7-C8 28°; C6-C9-N10-C11 126°; C9-N10-S12-O13 152°; N10-S12-C15-C16 22°; C19-C20-C21-F22 -78°,2.55
4,C5-C6-C7-C8 -27°; C6-C9-N10-C11 129°; C9-N10-S12-O13 -34°; N10-S12-C15-C16 -103°; C19-C20-C21-F22 -7°,2.59
5,C5-C6-C7-C8 -21°; C6-C9-N10-C11 142°; C9-N10-S12-O13 173°; N10-S12-C15-C16 79°; C19-C20-C21-F22 116°,4.82

COc1ccc(/C(=C/C(C)C)C2CC2)cc1:

conformer,shape,ΔE (kcal/mol)
1,C1-O2-C3-C4 179°; C5-C6-C7-C8 34°; C7-C8-C9-C10 121°; C6-C7-C12-C13 46°,0.00
2,C1-O2-C3-C4 -2°; C5-C6-C7-C8 36°; C7-C8-C9-C10 -115°; C6-C7-C12-C13 45°,0.01
3,C1-O2-C3-C4 -179°; C5-C6-C7-C8 36°; C7-C8-C9-C10 -103°; C6-C7-C12-C13 42°,0.18
4,C1-O2-C3-C4 -180°; C5-C6-C7-C8 146°; C7-C8-C9-C10 111°; C6-C7-C12-C13 151°,1.32